## Conformers, calculated (gas phase, atoms numbered as in the SMILES, hydrogens last, ±0.4 kJ/mol)

### NC(=O)C1=CCC[C@H]1[N+](=O)[O-]

conformer: shape | energy above the lowest (kJ/mol)
1: H12-N1-C2-O3 -9°; N1-C2-C4-C5 -173°; C7-C8-N9-O10 27°; hydrogen bond N1-H···O11 2.08 Å | 0.00
2: H12-N1-C2-O3 157°; N1-C2-C4-C5 -23°; C7-C8-N9-O10 -69° | 8.52

### CO/C(CN(C)C)=N/CCC(C)=O

1: C1-O2-C3-C4 -180°; O2-C3-C4-N5 -117°; C3-C4-N5-C6 65°; C3-N8-C9-C10 -107°; N8-C9-C10-C11 175° | 0.00
2: C1-O2-C3-C4 -180°; O2-C3-C4-N5 -120°; C3-C4-N5-C6 -175°; C3-N8-C9-C10 156°; N8-C9-C10-C11 62° | 0.54
3: C1-O2-C3-C4 -178°; O2-C3-C4-N5 -112°; C3-C4-N5-C6 63°; C3-N8-C9-C10 102°; N8-C9-C10-C11 51° | 0.87
4: C1-O2-C3-C4 180°; O2-C3-C4-N5 120°; C3-C4-N5-C6 -63°; C3-N8-C9-C10 -161°; N8-C9-C10-C11 -66° | 1.83
5: C1-O2-C3-C4 -179°; O2-C3-C4-N5 108°; C3-C4-N5-C6 171°; C3-N8-C9-C10 177°; N8-C9-C10-C11 177° | 2.10

### O=CCOC(=O)c1ccccc1

1: O1-C2-C3-O4 -178°; C2-C3-O4-C5 69°; C3-O4-C5-O6 -1°; O4-C5-C7-C8 -2° | 0.00
2: O1-C2-C3-O4 0°; C2-C3-O4-C5 76°; C3-O4-C5-O6 5°; O4-C5-C7-C8 5° | 0.60
3: O1-C2-C3-O4 0°; C2-C3-O4-C5 179°; C3-O4-C5-O6 0°; O4-C5-C7-C8 180° | 5.01

### COc1ccc(/C=C(/NC(C)=O)C2CC2)cc1

1: C1-O2-C3-C4 179°; C5-C6-C7-C8 37°; C7-C8-N9-C10 5°; C8-N9-C10-C11 -178°; C7-C8-C13-C14 47° | 0.00
2: C1-O2-C3-C4 180°; C5-C6-C7-C8 147°; C7-C8-N9-C10 -3°; C8-N9-C10-C11 178°; C7-C8-C13-C14 -118° | 0.45
3: C1-O2-C3-C4 1°; C5-C6-C7-C8 -35°; C7-C8-N9-C10 -147°; C8-N9-C10-C11 -179°; C7-C8-C13-C14 -117° | 6.68
4: C1-O2-C3-C4 -179°; C5-C6-C7-C8 -144°; C7-C8-N9-C10 19°; C8-N9-C10-C11 -179°; C7-C8-C13-C14 172° | 7.38
5: C1-O2-C3-C4 1°; C5-C6-C7-C8 138°; C7-C8-N9-C10 -3°; C8-N9-C10-C11 -179°; C7-C8-C13-C14 134° | 7.51

### COc1ccc(/C=C(\NC(C)=O)C2CC2)cc1

1: C1-O2-C3-C4 0°; C5-C6-C7-C8 -140°; C7-C8-N9-C10 -155°; C8-N9-C10-C11 -179°; C7-C8-C13-C14 -102° | 0.00
2: C1-O2-C3-C4 -180°; C5-C6-C7-C8 148°; C7-C8-N9-C10 -53°; C8-N9-C10-C11 -3°; C7-C8-C13-C14 -27° | 2.31
3: C1-O2-C3-C4 180°; C5-C6-C7-C8 -31°; C7-C8-N9-C10 -55°; C8-N9-C10-C11 -1°; C7-C8-C13-C14 -97° | 2.76
4: C1-O2-C3-C4 179°; C5-C6-C7-C8 87°; C7-C8-N9-C10 -163°; C8-N9-C10-C11 177°; C7-C8-C13-C14 -97° | 5.11
5: C1-O2-C3-C4 180°; C5-C6-C7-C8 -149°; C7-C8-N9-C10 -143°; C8-N9-C10-C11 -4°; C7-C8-C13-C14 -45° | 8.08

### O/N=C(/Cl)CCc1ccccc1

1: H13-O1-N2-C3 178°; N2-C3-C5-C6 -107°; C3-C5-C6-C7 62°; C5-C6-C7-C8 -92° | 0.00
2: H13-O1-N2-C3 179°; N2-C3-C5-C6 -112°; C3-C5-C6-C7 59°; C5-C6-C7-C8 -102° | 0.42
3: H13-O1-N2-C3 179°; N2-C3-C5-C6 90°; C3-C5-C6-C7 179°; C5-C6-C7-C8 -88° | 0.84
4: H13-O1-N2-C3 -177°; N2-C3-C5-C6 -77°; C3-C5-C6-C7 -60°; C5-C6-C7-C8 -82° | 1.89